## Calculated conformers (isolated molecules, atoms numbered as in the SMILES, hydrogens last, machine-learned potential, ±0.4 kJ/mol)

### C=CCO[C@H]([SiH3])C=C

{"conformer": "1", "shape": "C1-C2-C3-O4 4°; C2-C3-O4-C5 -169°; C3-O4-C5-Si6 -160°; O4-C5-C7-C8 14°", "energy_above_the_lowest_kj_per_mol": 0.0}
{"conformer": "2", "shape": "C1-C2-C3-O4 6°; C2-C3-O4-C5 83°; C3-O4-C5-Si6 -159°; O4-C5-C7-C8 13°", "energy_above_the_lowest_kj_per_mol": 0.2}
{"conformer": "3", "shape": "C1-C2-C3-O4 127°; C2-C3-O4-C5 -175°; C3-O4-C5-Si6 -160°; O4-C5-C7-C8 15°", "energy_above_the_lowest_kj_per_mol": 1.3}
{"conformer": "4", "shape": "C1-C2-C3-O4 0°; C2-C3-O4-C5 179°; C3-O4-C5-Si6 -170°; O4-C5-C7-C8 -136°", "energy_above_the_lowest_kj_per_mol": 1.8}
{"conformer": "5", "shape": "C1-C2-C3-O4 -5°; C2-C3-O4-C5 -79°; C3-O4-C5-Si6 -92°; O4-C5-C7-C8 6°", "energy_above_the_lowest_kj_per_mol": 4.3}

### C=CCOC/C=C/Br

{"conformer": "1", "shape": "C1-C2-C3-O4 -124°; C2-C3-O4-C5 72°; C3-O4-C5-C6 -177°; O4-C5-C6-C7 1°", "energy_above_the_lowest_kj_per_mol": 0.0}
{"conformer": "2", "shape": "C1-C2-C3-O4 0°; C2-C3-O4-C5 -180°; C3-O4-C5-C6 180°; O4-C5-C6-C7 0°", "energy_above_the_lowest_kj_per_mol": 0.7}
{"conformer": "3", "shape": "C1-C2-C3-O4 0°; C2-C3-O4-C5 179°; C3-O4-C5-C6 71°; O4-C5-C6-C7 -123°", "energy_above_the_lowest_kj_per_mol": 1.2}
{"conformer": "4", "shape": "C1-C2-C3-O4 -7°; C2-C3-O4-C5 -82°; C3-O4-C5-C6 172°; O4-C5-C6-C7 -2°", "energy_above_the_lowest_kj_per_mol": 1.2}
{"conformer": "5", "shape": "C1-C2-C3-O4 125°; C2-C3-O4-C5 178°; C3-O4-C5-C6 -180°; O4-C5-C6-C7 0°", "energy_above_the_lowest_kj_per_mol": 1.4}

### C=CCOC/C=C\Br

{"conformer": "1", "shape": "C1-C2-C3-O4 -122°; C2-C3-O4-C5 74°; C3-O4-C5-C6 77°; O4-C5-C6-C7 -125°", "energy_above_the_lowest_kj_per_mol": 0.0}
{"conformer": "2", "shape": "C1-C2-C3-O4 124°; C2-C3-O4-C5 -68°; C3-O4-C5-C6 -176°; O4-C5-C6-C7 -153°", "energy_above_the_lowest_kj_per_mol": 2.8}
{"conformer": "3", "shape": "C1-C2-C3-O4 0°; C2-C3-O4-C5 180°; C3-O4-C5-C6 179°; O4-C5-C6-C7 -179°", "energy_above_the_lowest_kj_per_mol": 2.9}
{"conformer": "4", "shape": "C1-C2-C3-O4 129°; C2-C3-O4-C5 177°; C3-O4-C5-C6 -179°; O4-C5-C6-C7 180°", "energy_above_the_lowest_kj_per_mol": 3.8}